Geometry (computed, gas phase, Å, at the energy minimum):

32
C8H19N3O2
C -1.68 -1.54 -1.65
C 0.40 1.80 1.55
H 2.85 3.10 1.82
H 0.53 0.93 -1.59
H -0.45 -0.71 0.76
N -1.37 -2.65 -0.78
H 0.94 -0.76 -1.24
C 1.62 1.82 0.64
C -0.60 0.08 0.03
O 1.79 0.56 0.01
H -2.07 -2.69 -0.04
H 2.70 1.14 3.13
N 3.35 1.15 2.35
H 3.33 0.23 1.94
H -1.07 2.18 0.03
H 0.58 1.09 2.36
H -2.00 0.55 -1.55
C -0.84 1.40 0.76
H -0.69 -4.48 -1.11
H 1.47 2.58 -0.14
O -2.91 -1.70 -2.34
H 0.27 2.79 1.99
H 3.72 2.19 0.59
C -1.81 -0.26 -0.85
H -2.27 -4.32 -1.50
H -0.87 -1.49 -2.37
C 0.68 0.19 -0.79
H -1.70 1.31 1.42
H -2.77 -2.40 -2.99
C 2.93 2.12 1.35
H -2.70 -0.34 -0.22
N -1.36 -3.86 -1.54

Structure: NC[C@@H]1CC[C@@H](C[C@H](O)NN)CO1